**Calculated bonds broken and formed (gas phase, 298.15 K, bond dissociation enthalpies in kJ/mol, from a machine-learned potential, ±3 kJ/mol)**

CCc1cccc(C(=O)NCS(C)(=O)=O)c1 + CCl (chloromethane) -> C (methane) + CCc1cccc(C(=O)NC(Cl)S(C)(=O)=O)c1
Broken: H-C in CCc1cccc(C(=O)NCS(C)(=O)=O)c1 388.4, C-Cl in CCl (chloromethane) 349.7
Formed: H-C in C (methane) 438.0, C-Cl in CCc1cccc(C(=O)NC(Cl)S(C)(=O)=O)c1 300.9
ΔH = 738.1 - 738.9 = -0.8 kJ/mol

CSc1ccc(C(N)=O)nc1 + S (hydrogen sulfide) -> NC(=O)c1ccc(S)cn1 + CS (methanethiol)
Broken: C-S in CSc1ccc(C(N)=O)nc1 365.4, S-H in S (hydrogen sulfide) 380.5
Formed: C-S in NC(=O)c1ccc(S)cn1 370.2, S-H in CS (methanethiol) 360.3
ΔH = 745.9 - 730.5 = 15.4 kJ/mol

CCOC(C)(C)NS(=O)(=O)c1cnc(OC)s1 + Cl (hydrogen chloride) -> CCOC(C)(C)NS(=O)(=O)c1sc(OC)nc1Cl + [H][H] (hydrogen)
Broken: C-H in CCOC(C)(C)NS(=O)(=O)c1cnc(OC)s1 486.4, Cl-H in Cl (hydrogen chloride) 431.1
Formed: C-Cl in CCOC(C)(C)NS(=O)(=O)c1sc(OC)nc1Cl 405.3, H-H in [H][H] (hydrogen) 435.4
ΔH = 917.5 - 840.7 = 76.8 kJ/mol